# Calculated isomers (gas phase, 298.15 K, from a machine-learned potential, ±0.012 eV)

## C9H16O2S

isomer                            ΔH relative to the lowest isomer listed (eV)
CS(=O)(=O)[C@@H]1CCC[C@H]1C1CC1   0.000
CS(=O)(=O)[C@@H]1CCC[C@@H]1C1CC1  0.114

## C13H18N6O3

isomer                                               ΔH relative to the lowest isomer listed (eV)
NC(=O)NNc1cnnc(NC(=O)[C@@H]2CCO[C@@H]3CC[C@@H]32)c1  0.000
NC(=O)NNc1cnnc(NC(=O)[C@@H]2CCO[C@H]3CC[C@H]32)c1    0.013
NC(=O)NNc1cnnc(NC(=O)[C@@H]2CCO[C@@H]3CC[C@H]32)c1   0.287
NC(=O)NNc1cnnc(NC(=O)[C@@H]2CCO[C@H]3CC[C@@H]32)c1   0.334